## Calculated heats of reaction (isolated molecules, 298.15 K, machine-learned potential, ±0.8 kcal/mol)

| reaction | reaction enthalpy (kcal/mol) |
| --- | --- |
| CC(=O)NC1CCN(c2ccccc2)CC1 + ClCl → CC(=O)NC1CCN(c2ccc(Cl)cc2)CC1 + Cl | -29.4 |
| CC(=O)NC1CCN(c2ccccc2)CC1 + ClCl → CC(=O)NC1CCN(c2ccccc2)CC1Cl + Cl | -31.3 |
| CC(=O)NC1CCN(c2ccccc2)CC1 + O[N+](=O)[O-] → CC(=O)NC1CCN(c2cccc([N+](=O)[O-])c2)CC1 + O | -31.3 |
| CC(=O)NC1CCN(c2ccccc2)CC1 + O → CC(=O)O + NC1CCN(c2ccccc2)CC1 | 5.7 |
| CC(=O)NN1CCC(Br)CC1 → CC(=O)NN1CC=CCC1 + Br | 18.4 |
| CC(=O)NN1CCC(Br)CC1 + Cl → CC(=O)NN1CCC(Cl)CC1 + Br | 2.1 |
| CC(=O)NN1CCC(Br)CC1 + ClCl → CC(=O)NN1CCC(Br)CC1Cl + Cl | -34.4 |
| CC(=O)NN1CCC(Br)CC1 + C → CC + O=CNN1CCC(Br)CC1 | 9.0 |
| CC(=O)NN1CCC(C#N)CC1 + O → CC(=O)NN1CCC(C(N)=O)CC1 | -17.2 |
| CC(=O)NN1CCC(C#N)CC1 + C → C#N + CC(=O)NN1CCC(C)CC1 | 8.3 |
| CC(=O)NN1CCC(C#N)CC1 + ClCl → N#CC1CCN(NC(=O)CCl)CC1 + Cl | -26.1 |
| CC(=O)NN1CCC(C#N)CC1 + O → CC(=O)O + N#CC1CCN(N)CC1 | 3.5 |
| CC(=O)NN1CCC(C(=O)O)CC1 + CN → CNC(=O)C1CCN(NC(C)=O)CC1 + O | -6.0 |
| CC(=O)NN1CCC(C(=O)O)CC1 + ClCl → CC(=O)NN1CCC(C(=O)O)CC1Cl + Cl | -27.8 |
| CC(=O)NN1CCC(C(=O)O)CC1 + C → CC + O=CNN1CCC(C(=O)O)CC1 | 8.7 |
| CC(=O)NN1CCC(C(=O)O)CC1 + CO → COC(=O)C1CCN(NC(C)=O)CC1 + O | -5.0 |
| CC(=O)NN1CCC(C(C)=O)CC1 + NO → CC(=O)NN1CCC(C(C)=NO)CC1 + O | -11.2 |
| CC(=O)NN1CCC(C(C)=O)CC1 + C#N → CC(=O)NN1CCC(C(C)(O)C#N)CC1 | -10.1 |
| CC(=O)NN1CCC(C(C)=O)CC1 + O → CC(=O)C1CCN(N)CC1 + CC(=O)O | 3.8 |
| CC(=O)NN1CCC(C(C)=O)CC1 + CO → COC(C)(O)C1CCN(NC(C)=O)CC1 | -8.1 |
| CC(=O)NN1CCC(C(C)C)CC1 + ClCl → CC(=O)NN1CCC(Cl)(C(C)C)CC1 + Cl | -30.3 |
| CC(=O)NN1CCC(C(C)C)CC1 + C → CC + CCC1CCN(NC(C)=O)CC1 | 3.2 |
| CC(=O)NN1CCC(C(C)C)CC1 + O → CC(=O)O + CC(C)C1CCN(N)CC1 | 4.2 |
| CC(=O)NN1CCC(C(C)C)CC1 + ClCl → CC(=O)NN1CCC(C(C)C)CC1Cl + Cl | -35.4 |